Computed positions (Å) and forces (eV/Å, ±0.009), distorted molecules. Atoms in the order of the SMILES, hydrogens last

# C=C(C)/C=C/CCN

Energy above the relaxed shape: 0.569 eV

{"atoms": ["C", "C", "C", "C", "C", "C", "C", "N", "H", "H", "H", "H", "H", "H", "H", "H", "H", "H", "H", "H", "H"],
 "positions": [[1.449, 2.729, -0.624], [0.741, 1.661, -0.901], [-0.096, 1.561, -2.119], [0.828, 0.441, -0.091], [0.204, -0.694, -0.263], [0.288, -1.861, 0.658], [-1.041, -2.182, 1.361], [-1.333, -1.05, 2.215], [1.445, 3.623, -1.259], [2.124, 2.749, 0.257], [-0.054, 2.48, -2.707], [-1.118, 1.372, -1.878], [0.19, 0.753, -2.792], [1.521, 0.568, 0.849], [-0.38, -0.841, -1.109], [1.033, -1.709, 1.438], [0.595, -2.792, 0.087], [-1.787, -2.328, 0.57], [-0.934, -3.037, 1.929], [-1.426, -0.242, 1.723], [-2.267, -1.199, 2.7]],
 "forces": [[1.591, 1.738, 0.948], [-0.485, -2.02, -0.704], [0.07, 0.546, -0.955], [2.364, 2.313, 2.741], [0.182, -1.363, 0.939], [0.437, -1.658, -0.247], [0.278, 2.405, -2.039], [-1.886, -2.856, 3.184], [-0.103, -0.456, 0.305], [-0.601, 0.02, -0.663], [-0.026, -0.028, 0.113], [-0.864, -0.08, 0.276], [0.289, -0.107, 0.154], [-1.371, -0.375, -1.735], [-1.188, -0.146, -1.477], [0.098, 0.153, -0.069], [-0.265, 1.013, 0.467], [-0.117, -0.257, 0.163], [0.111, -1.78, 1.167], [-0.178, 2.657, -1.813], [1.669, 0.28, -0.755]]}

Bond to hydrogen, length, relaxed length, force on H away from its neighbour:
C1–H9 1.097 1.081 -0.548
C1–H10 1.110 1.081 -0.891
C3–H11 1.092 1.087 -0.085
C3–H12 1.067 1.091 0.904
C3–H13 1.090 1.091 0.060
C4–H14 1.175 1.085 -2.238
C5–H15 1.038 1.086 1.892
C6–H16 1.089 1.091 0.039
C6–H17 1.134 1.093 -1.138
C7–H18 1.097 1.097 -0.004
C7–H19 1.032 1.090 2.128
N8–H20 0.951 1.012 3.214
N8–H21 1.063 1.010 -1.850

# C=C/C=C\C(=O)Cc1ccccc1

Energy above the relaxed shape: 2.906 eV

{"atoms": ["C", "C", "C", "C", "C", "O", "C", "C", "C", "C", "C", "C", "C", "H", "H", "H", "H", "H", "H", "H", "H", "H", "H", "H", "H"],
 "positions": [[-1.217, -2.164, -4.163], [-1.312, -1.378, -3.081], [-0.784, -1.806, -1.8], [-0.806, -1.13, -0.633], [-1.397, 0.208, -0.409], [-1.858, 0.907, -1.292], [-1.377, 0.689, 1.033], [0.041, 0.922, 1.493], [0.822, 1.892, 0.862], [2.135, 2.108, 1.258], [2.381, 1.306, 2.198], [1.918, 0.386, 2.923], [0.602, 0.171, 2.524], [-0.744, -3.137, -4.108], [-1.606, -1.853, -5.121], [-1.779, -0.407, -3.137], [-0.325, -2.79, -1.792], [-0.364, -1.597, 0.238], [-1.961, 1.606, 1.078], [-1.85, -0.063, 1.668], [0.395, 2.475, 0.056], [2.728, 2.863, 0.762], [3.709, 1.525, 2.599], [2.338, -0.202, 3.726], [0.004, -0.583, 3.02]],
 "forces": [[0.001, 0.011, 0.035], [0.008, -0.02, -0.046], [-0.007, 0.017, 0.027], [0.01, -0.022, -0.013], [-0.018, 0.003, 0.016], [0.006, -0.001, 0.004], [-0.016, 0.019, -0.019], [-0.085, -0.018, -0.03], [-0.982, 0.654, -1.125], [-4.101, 3.301, -5.324], [14.573, 2.392, 4.416], [-5.157, -4.817, 2.514], [-1.191, -1.023, 0.482], [0.002, 0.0, -0.002], [-0.003, 0.001, -0.002], [-0.007, 0.01, 0.003], [0.007, -0.009, 0.001], [-0.009, 0.004, -0.011], [0.0, -0.016, 0.002], [0.008, 0.01, -0.004], [-0.204, -0.021, -0.076], [0.282, -0.283, 0.425], [-3.305, -0.544, -1.004], [0.381, 0.389, -0.217], [-0.195, -0.038, -0.052]]}

Bond to hydrogen, length, relaxed length, force on H away from its neighbour:
C1–H14 1.083 1.083 0.001
C1–H15 1.080 1.080 0.003
C2–H16 1.079 1.079 0.012
C3–H17 1.086 1.086 0.011
C4–H18 1.083 1.083 -0.014
C7–H19 1.088 1.088 -0.013
C7–H20 1.092 1.092 -0.013
C9–H21 1.083 1.083 0.126
C10–H22 1.081 1.081 -0.238
C11–H23 1.404 1.080 -3.497
C12–H24 1.080 1.080 -0.225
C13–H25 1.083 1.083 0.110

# NC(=O)/C=C/C=N/c1ccc([N+](=O)[O-])cc1

Energy above the relaxed shape: 5.868 eV

{"atoms": ["N", "C", "O", "C", "C", "C", "N", "C", "C", "C", "C", "N", "O", "O", "C", "C", "H", "H", "H", "H", "H", "H", "H", "H", "H"],
 "positions": [[3.092, 4.651, -1.621], [2.596, 4.142, -0.556], [2.724, 4.818, 0.55], [1.808, 2.836, -0.796], [1.34, 2.146, 0.17], [0.593, 0.874, 0.055], [0.192, 0.264, 1.025], [-0.693, -0.983, 0.784], [-0.339, -2.04, 1.551], [-1.046, -3.257, 1.332], [-2.11, -3.084, 0.279], [-2.747, -4.394, 0.377], [-3.78, -4.384, -0.704], [-2.483, -5.438, 0.929], [-2.334, -2.081, -0.371], [-1.595, -0.94, -0.268], [3.705, 5.551, -1.679], [3.088, 4.205, -2.545], [1.63, 2.461, -1.699], [1.459, 2.457, 1.221], [0.5, 0.646, -0.822], [0.371, -1.949, 2.343], [-0.886, -4.059, 2.029], [-3.17, -2.244, -1.113], [-1.858, -0.027, -0.761]],
 "forces": [[3.482, 3.208, -5.477], [-1.314, 1.201, 5.624], [-0.864, -3.285, -3.181], [2.28, 3.754, 1.573], [-1.259, -1.901, 5.249], [2.975, 5.478, 5.052], [-3.313, -3.966, 3.78], [3.114, 5.078, -1.538], [-1.389, -3.481, 0.475], [-0.022, 4.592, -1.061], [6.086, -12.113, 11.389], [-6.194, -0.795, -7.552], [3.361, -0.413, 4.251], [0.408, 1.928, 0.245], [-5.123, 6.192, -8.158], [0.517, 0.378, 1.849], [-1.854, -2.364, 1.052], [-0.337, -0.085, 0.975], [-0.235, -0.86, -4.173], [0.127, 0.118, -0.566], [-1.587, -3.267, -9.906], [0.411, 0.191, 0.182], [-0.318, -0.508, -0.513], [0.897, 0.753, 0.761], [0.149, 0.165, -0.33]]}

Bond to hydrogen, length, relaxed length, force on H away from its neighbour:
N1–H17 1.090 1.003 -3.049
N1–H18 1.026 1.001 -0.840
C4–H19 0.994 1.085 4.158
C5–H20 1.102 1.082 -0.493
C6–H21 0.911 1.095 10.517
C9–H22 1.068 1.079 0.425
C10–H23 1.075 1.077 -0.001
C15–H24 1.130 1.078 -1.272
C16–H25 1.070 1.081 0.256

# COCC(=C=O)CC1CCC1

Energy above the relaxed shape: 1.309 eV

{"atoms": ["C", "O", "C", "C", "C", "O", "C", "C", "C", "C", "C", "H", "H", "H", "H", "H", "H", "H", "H", "H", "H", "H", "H", "H", "H"],
 "positions": [[-1.343, -1.24, -2.135], [-1.576, 0.168, -1.956], [-0.505, 0.968, -2.253], [0.64, 0.875, -1.302], [1.761, 0.295, -1.755], [2.726, -0.018, -2.143], [0.502, 1.294, 0.182], [-0.107, 0.323, 1.04], [0.582, -0.978, 1.371], [0.091, -0.928, 2.811], [-0.134, 0.624, 2.526], [-2.255, -1.769, -1.927], [-1.043, -1.406, -3.291], [-0.51, -1.596, -1.435], [-0.225, 0.793, -3.292], [-0.969, 2.015, -2.14], [0.005, 2.288, 0.252], [1.522, 1.497, 0.522], [-1.023, 0.116, 0.654], [0.303, -1.89, 0.735], [1.692, -0.859, 1.328], [0.839, -1.296, 3.504], [-0.808, -1.496, 2.879], [0.703, 1.233, 2.878], [-1.023, 1.076, 2.982]],
 "forces": [[1.959, 0.651, -1.621], [-1.604, -2.225, 0.639], [-0.353, 2.269, 0.16], [0.548, -0.436, 0.226], [-9.209, 4.124, 4.11], [8.711, -3.346, -3.588], [2.118, 1.963, -2.264], [0.894, -0.505, 1.798], [1.316, -2.008, -1.755], [0.71, 0.915, -0.807], [-0.575, -0.466, 1.878], [-0.313, -0.02, 0.072], [-0.47, 0.083, 2.553], [-1.029, 0.375, -1.123], [0.391, 0.193, -0.187], [0.918, -1.25, -0.439], [0.01, -0.632, -0.286], [0.074, 0.033, 0.158], [-3.042, -0.643, -0.703], [0.448, 1.185, 0.883], [-0.698, -0.114, -0.019], [-0.194, 0.332, 0.471], [-0.809, -0.123, 0.415], [0.189, -0.213, -0.282], [0.007, -0.142, -0.29]]}

Bond to hydrogen, length, relaxed length, force on H away from its neighbour:
C1–H12 1.075 1.086 0.289
C1–H13 1.206 1.095 -2.576
C1–H14 1.145 1.093 -1.552
C3–H15 1.090 1.096 0.248
C3–H16 1.151 1.091 -1.551
C7–H17 1.114 1.094 -0.587
C7–H18 1.094 1.093 0.124
C8–H19 1.015 1.090 3.143
C9–H20 1.146 1.088 -1.542
C9–H21 1.117 1.092 -0.705
C10–H22 1.084 1.088 0.055
C10–H23 1.066 1.089 0.775
C11–H24 1.093 1.092 -0.065
C11–H25 1.097 1.088 -0.185